## Conformers, computed (isolated molecules, atoms numbered as in the SMILES, hydrogens last, ±0.4 kJ/mol)

### C[P@H]CC=O

{"conformer": "1", "shape": "C1-P2-C3-C4 -58°; P2-C3-C4-O5 96°", "delta_e_kj_per_mol": 0.00}
{"conformer": "2", "shape": "C1-P2-C3-C4 77°; P2-C3-C4-O5 -104°", "delta_e_kj_per_mol": 7.23}
{"conformer": "3", "shape": "C1-P2-C3-C4 -59°; P2-C3-C4-O5 -100°", "delta_e_kj_per_mol": 8.36}
{"conformer": "4", "shape": "C1-P2-C3-C4 -58°; P2-C3-C4-O5 -8°", "delta_e_kj_per_mol": 10.72}
{"conformer": "5", "shape": "C1-P2-C3-C4 -165°; P2-C3-C4-O5 11°", "delta_e_kj_per_mol": 13.77}

### CC(=O)O/C(=C\F)C1CC1

{"conformer": "1", "shape": "C1-C2-O4-C5 -178°; C2-O4-C5-C6 86°; O4-C5-C8-C9 154°", "delta_e_kj_per_mol": 0.00}
{"conformer": "2", "shape": "C1-C2-O4-C5 -179°; C2-O4-C5-C6 -114°; O4-C5-C8-C9 72°", "delta_e_kj_per_mol": 1.00}
{"conformer": "3", "shape": "C1-C2-O4-C5 8°; C2-O4-C5-C6 71°; O4-C5-C8-C9 -77°", "delta_e_kj_per_mol": 20.82}
{"conformer": "4", "shape": "C1-C2-O4-C5 -4°; C2-O4-C5-C6 -70°; O4-C5-C8-C9 -89°", "delta_e_kj_per_mol": 22.13}

### C#Cc1cc2c(n1C(C)=O)C[C@]2(C=C)C(=O)OC

{"conformer": "1", "shape": "C6-N7-C8-C9 -180°; C11-C12-C13-C14 107°; C11-C12-C15-O16 39°; C12-C15-O17-C18 -177°", "delta_e_kj_per_mol": 0.00}
{"conformer": "2", "shape": "C6-N7-C8-C9 180°; C11-C12-C13-C14 105°; C11-C12-C15-O16 -111°; C12-C15-O17-C18 -180°", "delta_e_kj_per_mol": 0.61}
{"conformer": "3", "shape": "C6-N7-C8-C9 -180°; C11-C12-C13-C14 -26°; C11-C12-C15-O16 19°; C12-C15-O17-C18 -179°", "delta_e_kj_per_mol": 5.19}
{"conformer": "4", "shape": "C6-N7-C8-C9 179°; C11-C12-C13-C14 -27°; C11-C12-C15-O16 -135°; C12-C15-O17-C18 176°", "delta_e_kj_per_mol": 8.31}